Enthalpies of isomers of C16H15NS, calculated (isolated molecules, 298.15 K, ±0.3 kcal/mol)

| isomer | ΔH relative to the lowest isomer listed (kcal/mol) |
| --- | --- |
| C(=N/c1ccccc1)/[C@@H]1CCc2ccccc2S1 | 2.2 |
| C(=N\c1ccccc1)/[C@@H]1CCc2ccccc2S1 | 0.0 |